## Effects of one substituent, computed (isolated molecules, 298.15 K, ±2 kJ/mol)

### Bond dissociation enthalpy

substituent,molecule,product,bond dissociation enthalpy (kJ/mol)
H,NCCO[SiH3],[CH2]CN + [O][SiH3],409.1
4-cyanophenyl,N#Cc1ccc([SiH2]OCCN)cc1,N#Cc1ccc([SiH2][O])cc1 + [CH2]CN,414.8
nitro,NCCO[SiH2][N+](=O)[O-],[CH2]CN + [O][SiH2][N+](=O)[O-],443.2
amino,NCCO[SiH2]N,[CH2]CN + N[SiH2][O],409.0
difluoromethyl,NCCO[SiH2]C(F)F,[CH2]CN + [O][SiH2]C(F)F,419.9
carboxymethyl,NCCO[SiH2]CC(=O)O,[CH2]CN + [O][SiH2]CC(=O)O,422.5
hydroxy,NCCO[SiH2]O,[CH2]CN + [O][SiH2]O,422.2

### Hydrogenation of the C=N bond with [H][H]

substituent,molecule,product,reaction enthalpy (kJ/mol)
isopropenyl,C=C(C)C(=N)COC(C)=O,C=C(C)C(N)COC(C)=O,-83.9
H,CC(=O)OCC=N,CC(=O)OCCN,-104.0
2-furyl,CC(=O)OCC(=N)c1ccco1,CC(=O)OCC(N)c1ccco1,-86.4
4-chlorophenyl,CC(=O)OCC(=N)c1ccc(Cl)cc1,CC(=O)OCC(N)c1ccc(Cl)cc1,-90.1
aminomethyl,CC(=O)OCC(=N)CN,CC(=O)OCC(N)CN,-96.0
vinyl,C=CC(=N)COC(C)=O,C=CC(N)COC(C)=O,-84.0
hydroxy,CC(=O)OCC(=N)O,CC(=O)OCC(N)O,-62.7